Geometry, computed (gas phase, Å, at the energy minimum)

**O=Cc1nc(OC(=O)c2nnn[nH]2)[nH]c1CO, C7H6N6O4**

Rotational constants (GHz): 1.592, 0.194, 0.175

23
C7H6N6O4
N 1.922 2.624 -3.558
C 0.349 -0.203 -0.000
N 3.956 1.846 -3.375
O -2.987 -0.380 2.982
O -1.288 -2.633 3.360
C -1.457 -0.677 1.141
H -2.581 -1.134 3.432
C -0.340 -2.400 2.630
C 0.783 1.313 -1.776
C -0.374 -1.417 1.561
C 1.933 1.729 -2.598
C -2.879 -0.647 1.606
O 1.203 0.364 -0.904
N 3.194 2.673 -4.020
H -3.355 -1.598 1.349
H 0.612 -2.935 2.747
O -0.329 1.745 -1.867
N 0.760 -1.106 0.827
N -0.970 0.107 0.128
H -3.414 0.145 1.083
H -1.456 0.791 -0.429
N 3.178 1.243 -2.476
H 3.541 0.550 -1.843

**O=Cc1nc2c([nH]1)C[C@@H](/C=N/O)CC2, C9H11N3O2**

Rotational constants (GHz): 1.791, 0.315, 0.272

25
C9H11N3O2
C 1.699 1.098 0.246
H -1.549 2.894 -1.738
H 2.261 1.526 1.076
C 2.159 -3.675 1.501
N 2.320 -1.260 0.989
C 0.214 -0.938 0.244
O 1.482 -4.685 1.521
H -4.688 2.152 -1.208
C 1.645 -2.396 1.039
C 0.366 1.827 0.064
H 2.316 1.217 -0.649
H -0.010 0.874 -1.810
H 3.207 -3.659 1.830
H -0.136 1.927 1.030
O -3.843 2.540 -1.445
C -0.574 1.071 -0.891
N -2.929 1.565 -1.018
H -0.310 -2.991 0.555
N 0.365 -2.246 0.598
H -1.738 -0.105 0.495
H -1.492 -0.884 -1.054
H 0.540 2.836 -0.313
C -1.736 1.933 -1.262
C 1.432 -0.347 0.495
C -1.002 -0.274 -0.295

**O=Cc1nc2c([nH]1)C[C@@H](/C=N\O)CC2, C9H11N3O2**

Rotational constants (GHz): 1.590, 0.350, 0.301

25
C9H11N3O2
N 2.476 -1.050 -0.372
N 1.839 1.031 -0.828
H -3.219 2.505 2.335
C -1.485 -0.113 0.525
H 0.423 -2.927 -0.199
H -0.691 1.868 0.164
H -3.597 -0.341 -0.194
N -3.539 1.160 1.091
O 4.522 1.642 -1.501
H -1.163 -0.012 1.564
H 0.359 -2.172 1.382
C 2.871 0.144 -0.777
C 1.133 -0.921 -0.156
C -0.667 0.889 -0.314
H -1.924 -2.225 0.574
O -2.641 1.871 1.906
H 1.931 1.992 -1.109
C 0.208 -1.991 0.315
C 4.230 0.521 -1.134
C 0.718 0.363 -0.430
H 4.971 -0.285 -1.047
H -1.120 0.996 -1.304
C -2.942 0.228 0.456
C -1.236 -1.552 0.061
H -1.456 -1.620 -1.008

**O=Cc1nc2cc(B(O)O)nnc2[nH]1, C6H5BN4O3**

Rotational constants (GHz): 2.566, 0.331, 0.293

19
C6H5BN4O3
B -2.346 0.658 -2.140
C -1.199 0.186 -1.172
C 1.891 -0.180 1.907
C 0.688 -0.917 0.243
O 3.592 -1.173 3.179
O -2.835 1.918 -2.002
H 2.178 -2.144 1.174
N -0.799 -1.088 -1.417
H -3.531 2.105 -2.636
N 0.158 -1.668 -0.710
O -2.823 -0.186 -3.083
C -0.655 0.994 -0.172
C 2.906 -0.198 2.976
H -1.008 2.003 -0.014
C 0.346 0.408 0.581
H -2.352 -1.026 -3.021
N 1.685 -1.269 1.113
H 2.984 0.727 3.560
N 1.121 0.849 1.634

**O=Cc1nc2cnccc2s1, C7H4N2OS**

Rotational constants (GHz): 2.975, 0.662, 0.542

15
C7H4N2OS
S 1.673 -0.885 -0.481
C 2.774 1.609 -1.107
C -0.808 -1.882 0.465
C -0.426 0.474 0.094
C 1.599 0.851 -0.631
C 0.040 -0.849 0.069
C -1.738 0.720 0.519
O 3.817 1.075 -1.400
H 2.616 2.695 -1.168
C -2.081 -1.519 0.864
N -2.549 -0.253 0.896
N 0.482 1.428 -0.312
H -2.781 -2.280 1.182
H -2.117 1.734 0.545
H -0.501 -2.917 0.464

**O=Cc1ncc(C(=O)O)[nH]1, C5H4N2O3**

Rotational constants (GHz): 3.306, 0.830, 0.663

14
C5H4N2O3
N -0.642 0.388 -0.193
C 0.215 1.423 -0.324
H -0.183 -3.741 0.907
N 1.464 1.074 -0.051
O -1.385 3.013 -0.963
C -0.225 2.762 -0.724
O -1.733 -2.169 0.292
O 0.329 -2.932 0.778
C 0.097 -0.693 0.186
C 1.401 -0.246 0.269
H 0.575 3.511 -0.789
H -1.638 0.408 -0.345
C -0.547 -1.983 0.415
H 2.272 -0.815 0.541